Computed bond strengths (isolated molecules, 298.15 K, some bonds left out, ±0.03 eV)

O=S(=O)(NC1CCOCO1)C1CCCN1:

bond: radicals formed; bond dissociation enthalpy (eV)
N-H: O=S(=O)([N]C1CCOCO1)C1CCCN1 + hydrogen atom ([H]); 4.646
C-H: O=S(=O)(NC1[CH]COCO1)C1CCCN1 + hydrogen atom ([H]); 4.445
C-H: O=S(=O)(NC1CCOCO1)C1C[CH]CN1 + hydrogen atom ([H]); 4.312
C-H: O=S(=O)(NC1CCOCO1)C1[CH]CCN1 + hydrogen atom ([H]); 4.270
C-H: O=S(=O)(N[C]1CCOCO1)C1CCCN1 + hydrogen atom ([H]); 4.247
C-H: O=S(=O)(NC1C[CH]OCO1)C1CCCN1 + hydrogen atom ([H]); 4.197
C-H: O=S(=O)(NC1CCO[CH]O1)C1CCCN1 + hydrogen atom ([H]); 4.189
N-H: O=S(=O)(NC1CCOCO1)C1CCC[N]1 + hydrogen atom ([H]); 4.135
C-N: [NH]S(=O)(=O)C1CCCN1 + [CH]1CCOCO1; 4.061
C-H: O=S(=O)(NC1CCOCO1)C1CC[CH]N1 + hydrogen atom ([H]); 4.012
C-H: O=S(=O)(NC1CCOCO1)[C]1CCCN1 + hydrogen atom ([H]); 3.881
C-S: O=[S](=O)NC1CCOCO1 + [CH]1CCCN1; 3.085
N-S: O=[S](=O)C1CCCN1 + [NH]C1CCOCO1; 3.072

O=S(=O)(NC1CCSC1)c1ccccc1:

C-H: O=S(=O)(NC1CCSC1)c1[c]cccc1 + hydrogen atom ([H]); 4.961
C-H: O=S(=O)(NC1CCSC1)c1c[c]ccc1 + hydrogen atom ([H]); 4.906
C-H: O=S(=O)(NC1CCSC1)c1cc[c]cc1 + hydrogen atom ([H]); 4.906
N-H: O=S(=O)([N]C1CCSC1)c1ccccc1 + hydrogen atom ([H]); 4.434
C-H: O=S(=O)(NC1[CH]CSC1)c1ccccc1 + hydrogen atom ([H]); 4.304
C-H: O=S(=O)(N[C]1CCSC1)c1ccccc1 + hydrogen atom ([H]); 4.137
C-H: O=S(=O)(NC1C[CH]SC1)c1ccccc1 + hydrogen atom ([H]); 3.987
C-H: O=S(=O)(NC1[CH]SCC1)c1ccccc1 + hydrogen atom ([H]); 3.975
C-N: [NH]S(=O)(=O)c1ccccc1 + [CH]1CCSC1; 3.911
C-S: O=[S](=O)NC1CCSC1 + phenyl radical ([c]1ccccc1); 3.712
N-S: O=[S](=O)c1ccccc1 + [NH]C1CCSC1; 3.292

O=S(=O)(NC1CCc2[nH]ccc21)C1CC1:

C-H: O=S(=O)(NC1CCc2[nH][c]cc21)C1CC1 + hydrogen atom ([H]); 5.172
C-H: O=S(=O)(NC1CCc2[nH]c[c]c21)C1CC1 + hydrogen atom ([H]); 5.153
C-H: O=S(=O)(NC1CCc2[nH]ccc21)C1[CH]C1 + hydrogen atom ([H]); 4.737
C-H: O=S(=O)(NC1CCc2[nH]ccc21)[C]1CC1 + hydrogen atom ([H]); 4.720
N-H: O=S(=O)([N]C1CCc2[nH]ccc21)C1CC1 + hydrogen atom ([H]); 4.375
C-H: O=S(=O)(NC1[CH]Cc2[nH]ccc21)C1CC1 + hydrogen atom ([H]); 4.263
N-H: O=S(=O)(NC1CCC2=C1C=C[N]2)C1CC1 + hydrogen atom ([H]); 3.981
C-H: O=S(=O)(N[C]1CCc2[nH]ccc21)C1CC1 + hydrogen atom ([H]); 3.818
C-H: O=S(=O)(NC1C[CH]c2[nH]ccc21)C1CC1 + hydrogen atom ([H]); 3.730
C-S: O=[S](=O)NC1CCc2[nH]ccc21 + [CH]1CC1; 3.629
C-N: [NH]S(=O)(=O)C1CC1 + [CH]1CCc2[nH]ccc21; 3.459
N-S: O=[S](=O)C1CC1 + [NH]C1CCc2[nH]ccc21; 3.304

O=S(=O)(NC1CCc2c(ncc3ccccc23)S1)C1CCSCC1:

C-H: O=S(=O)(NC1CCc2c(ncc3[c]cccc23)S1)C1CCSCC1 + hydrogen atom ([H]); 4.920
C-H: O=S(=O)(NC1CCc2c(ncc3c[c]ccc23)S1)C1CCSCC1 + hydrogen atom ([H]); 4.914
C-H: O=S(=O)(NC1CCc2c(ncc3cc[c]cc23)S1)C1CCSCC1 + hydrogen atom ([H]); 4.882
C-H: O=S(=O)(NC1CCc2c(ncc3ccc[c]c23)S1)C1CCSCC1 + hydrogen atom ([H]); 4.866
C-H: O=S(=O)(NC1CCc2c(n[c]c3ccccc23)S1)C1CCSCC1 + hydrogen atom ([H]); 4.624
C-H: O=S(=O)(NC1CCc2c(ncc3ccccc23)S1)C1[CH]CSCC1 + hydrogen atom ([H]); 4.334
C-H: O=S(=O)(NC1[CH]Cc2c(ncc3ccccc23)S1)C1CCSCC1 + hydrogen atom ([H]); 4.263
N-H: O=S(=O)([N]C1CCc2c(ncc3ccccc23)S1)C1CCSCC1 + hydrogen atom ([H]); 4.262
C-H: O=S(=O)(NC1CCc2c(ncc3ccccc23)S1)[C]1CCSCC1 + hydrogen atom ([H]); 4.186
C-H: O=S(=O)(NC1CCc2c(ncc3ccccc23)S1)C1C[CH]SCC1 + hydrogen atom ([H]); 4.152
C-H: O=S(=O)(N[C]1CCc2c(ncc3ccccc23)S1)C1CCSCC1 + hydrogen atom ([H]); 3.923
C-H: O=S(=O)(NC1C[CH]c2c(ncc3ccccc23)S1)C1CCSCC1 + hydrogen atom ([H]); 3.619
C-N: [NH]S(=O)(=O)C1CCSCC1 + [CH]1CCc2c(ncc3ccccc23)S1; 3.562
C-S: O=[S](=O)NC1CCc2c(ncc3ccccc23)S1 + [CH]1CCSCC1; 3.238
N-S: O=[S](=O)C1CCSCC1 + [NH]C1CCc2c(ncc3ccccc23)S1; 3.182

O=S(=O)(NC1CNCSC1)C1(S)CCCS1:

N-H: O=S(=O)([N]C1CNCSC1)C1(S)CCCS1 + hydrogen atom ([H]); 4.443
C-H: O=S(=O)(NC1CNCSC1)C1(S)C[CH]CS1 + hydrogen atom ([H]); 4.348
C-H: O=S(=O)(NC1CNCSC1)C1(S)[CH]CCS1 + hydrogen atom ([H]); 4.240
C-H: O=S(=O)(N[C]1CNCSC1)C1(S)CCCS1 + hydrogen atom ([H]); 4.194
N-H: O=S(=O)(NC1C[N]CSC1)C1(S)CCCS1 + hydrogen atom ([H]); 4.133
C-H: O=S(=O)(NC1[CH]SCNC1)C1(S)CCCS1 + hydrogen atom ([H]); 4.111
C-H: O=S(=O)(NC1CNCSC1)C1(S)CC[CH]S1 + hydrogen atom ([H]); 4.036
C-N: [NH]S(=O)(=O)C1(S)CCCS1 + [CH]1CNCSC1; 3.966
C-H: O=S(=O)(NC1CN[CH]SC1)C1(S)CCCS1 + hydrogen atom ([H]); 3.876
S-H: O=S(=O)(NC1CNCSC1)C1([S])CCCS1 + hydrogen atom ([H]); 3.632
N-S: O=[S](=O)C1(S)CCCS1 + [NH]C1CNCSC1; 3.284
C-S: O=S(=O)(NC1CNCSC1)[C]1CCCS1 + sulfanyl radical ([SH]); 2.763
C-S: O=[S](=O)NC1CNCSC1 + S[C]1CCCS1; 2.699

O=S(=O)(NC1COCC2OCCCCC12)C1CCCCC1:

C-H: O=S(=O)(NC1COCC2OCCCCC12)C1[CH]CCCC1 + hydrogen atom ([H]); 4.359
C-H: O=S(=O)(NC1COCC2OCCCCC12)C1CC[CH]CC1 + hydrogen atom ([H]); 4.314
N-H: O=S(=O)([N]C1COCC2OCCCCC12)C1CCCCC1 + hydrogen atom ([H]); 4.311
C-H: O=S(=O)(NC1COCC2OCCCCC12)C1C[CH]CCC1 + hydrogen atom ([H]); 4.309
C-H: O=S(=O)(NC1COCC2OCCCC[C]12)C1CCCCC1 + hydrogen atom ([H]); 4.293
C-H: O=S(=O)(NC1COCC2OCC[CH]CC12)C1CCCCC1 + hydrogen atom ([H]); 4.285
C-H: O=S(=O)(NC1COCC2OCCC[CH]C12)C1CCCCC1 + hydrogen atom ([H]); 4.280
C-H: O=S(=O)(NC1COC[C]2OCCCCC21)C1CCCCC1 + hydrogen atom ([H]); 4.267
C-H: O=S(=O)(N[C]1COCC2OCCCCC12)C1CCCCC1 + hydrogen atom ([H]); 4.258
C-H: O=S(=O)(NC1CO[CH]C2OCCCCC12)C1CCCCC1 + hydrogen atom ([H]); 4.245
C-H: O=S(=O)(NC1COCC2OCCCCC12)[C]1CCCCC1 + hydrogen atom ([H]); 4.211
C-H: O=S(=O)(NC1COCC2OC[CH]CCC12)C1CCCCC1 + hydrogen atom ([H]); 4.203
C-H: O=S(=O)(NC1[CH]OCC2OCCCCC12)C1CCCCC1 + hydrogen atom ([H]); 4.202
C-H: O=S(=O)(NC1COCC2O[CH]CCCC12)C1CCCCC1 + hydrogen atom ([H]); 4.104
C-N: [NH]S(=O)(=O)C1CCCCC1 + [CH]1COCC2OCCCCC12; 3.907
N-S: O=[S](=O)C1CCCCC1 + [NH]C1COCC2OCCCCC12; 3.304
C-S: O=[S](=O)NC1COCC2OCCCCC12 + [CH]1CCCCC1; 3.248